Calculated enthalpies of isomers of C11H18N8O2S (gas phase, 298.15 K, from a machine-learned potential, ±1.3 kJ/mol)

| isomer | enthalpy above the lowest of these (kJ/mol) |
| --- | --- |
| CC(=O)N[C@H]1NC[C@@H](NC(=O)Nc2ncnc(CN)n2)CS1 | 14.8 |
| CC(=O)N[C@H]1NC[C@H](NC(=O)Nc2ncnc(CN)n2)CS1 | 0.0 |